Electron affinities of radicals, calculated (isolated molecules, 298.15 K, ±0.5 kcal/mol)

{"radical": "FC(F)(F)c1cccc([N]Cc2ccccc2)c1", "anion": "FC(F)(F)c1cccc([N-]Cc2ccccc2)c1", "electron_affinity_kcal_per_mol": 52.3}
{"radical": "[CH2]C(=O)c1ccc2cc(Cl)oc2c1", "anion": "[CH2-]C(=O)c1ccc2cc(Cl)oc2c1", "electron_affinity_kcal_per_mol": 51.4}
{"radical": "COC(=O)[CH]C(C)(C)C(C)=O", "anion": "COC(=O)[CH-]C(C)(C)C(C)=O", "electron_affinity_kcal_per_mol": 48.0}
{"radical": "[CH2]C(=O)C(C)(C)CC(=O)OC", "anion": "[CH2-]C(=O)C(C)(C)CC(=O)OC", "electron_affinity_kcal_per_mol": 46.8}
{"radical": "C[CH]C(=O)OC(=O)CCF", "anion": "C[CH-]C(=O)OC(=O)CCF", "electron_affinity_kcal_per_mol": 56.2}
{"radical": "CCC(=O)OC(=O)[CH]CF", "anion": "CCC(=O)OC(=O)[CH-]CF", "electron_affinity_kcal_per_mol": 65.2}
{"radical": "CCC[N]C(=O)C(CSC)[N+](=O)[O-]", "anion": "CCC[N-]C(=O)C(CSC)[N+](=O)[O-]", "electron_affinity_kcal_per_mol": 80.8}
{"radical": "CCCOC(=O)c1cccc([S])c1", "anion": "CCCOC(=O)c1cccc([S-])c1", "electron_affinity_kcal_per_mol": 59.8}